# Calculated reaction thermochemistry (gas phase, 298.15 K, machine-learned potential, ±0.5 kcal/mol)

{"reaction": "NC(CO)CCc1ccccc1 + O[N+](=O)[O-] ⇌ NC(CO)CCc1cccc([N+](=O)[O-])c1 + O", "delta_h_kcal_per_mol": -30.7, "delta_g_kcal_per_mol": -29.1}
{"reaction": "NC(CO)CF ⇌ C=C(N)CF + O", "delta_h_kcal_per_mol": 5.1, "delta_g_kcal_per_mol": -6.3}
{"reaction": "NC(CS)CC1CC1 + [H][H] ⇌ CCCCC(N)CS", "delta_h_kcal_per_mol": -35.1, "delta_g_kcal_per_mol": -27.8}
{"reaction": "NC(CS)CC=O + ClCl ⇌ NC(CS)C(Cl)C=O + Cl", "delta_h_kcal_per_mol": -27.8, "delta_g_kcal_per_mol": -27.3}